Distorted molecules, calculated positions (Å) and forces (eV/Å, ±0.009). Atoms in the order of the SMILES, hydrogens last

C/N=C(/CO)C(F)F

Energy above the relaxed shape: 1.814 eV

15
positions, forces
C -1.689 0.588 -0.557 -1.447 7.922 -2.093
N -0.322 0.646 -0.764 1.069 -2.085 0.193
C 0.318 -0.081 0.051 1.505 -0.255 0.269
C 1.783 -0.320 -0.210 0.061 0.249 0.307
O 2.204 0.330 -1.374 -0.087 0.038 -0.006
C -0.292 -0.737 1.273 0.028 -0.207 -0.064
F 0.670 -1.359 1.995 -0.034 0.043 -0.048
F -1.187 -1.685 0.888 0.037 -0.083 0.071
H -2.162 0.630 0.357 -0.563 -1.100 2.144
H -1.917 1.962 -0.793 0.081 -3.154 0.590
H -2.272 0.347 -1.381 -0.786 -1.338 -1.272
H 2.359 0.026 0.652 0.083 -0.022 -0.033
H 1.948 -1.399 -0.288 -0.057 -0.010 0.006
H 1.416 0.771 -1.723 0.083 -0.005 -0.057
H -0.803 -0.034 1.930 0.027 0.008 -0.007

CC(=O)NC/C=C/C(=O)OO

Energy above the relaxed shape: 3.456 eV

20
positions, forces
C 3.593 0.704 0.538 0.125 3.941 0.224
C 2.164 1.299 -0.017 7.116 -2.536 -2.386
O 2.067 1.672 -1.170 -0.327 0.791 0.194
N 1.248 1.021 0.803 -6.500 4.338 -4.071
C -0.103 1.349 0.335 -1.342 -3.907 0.026
C -0.730 0.026 -0.514 -6.539 4.526 9.502
C -1.988 -0.453 -0.004 4.677 2.330 -1.833
C -2.463 -1.623 -0.719 -6.188 7.062 9.464
O -1.960 -2.270 -1.447 4.900 -7.245 -8.287
O -3.708 -1.818 -0.128 -0.157 -1.549 -0.990
O -4.226 -3.116 -0.581 1.911 0.086 -2.206
H 3.598 0.492 1.620 -0.236 -0.370 -0.530
H 4.093 -0.016 -0.067 -0.414 -0.932 -0.460
H 4.325 1.585 0.455 -1.040 -0.947 0.131
H 1.374 0.562 1.556 1.153 -3.689 6.241
H -0.067 2.048 -0.419 0.619 1.862 -1.330
H -0.768 1.736 1.137 0.391 -0.830 -0.473
H -0.223 -0.428 -1.184 3.424 -2.822 -4.659
H -2.532 0.008 0.840 0.416 -0.389 -0.854
H -3.543 -3.286 -1.382 -1.989 0.279 2.296